Bond dissociation enthalpy by substituent (computed, isolated molecules, 298.15 K, machine-learned potential, ±0.02 eV)

substituent: molecule, product, bond dissociation enthalpy (eV)
- propynyl: CC#CNC(=S)NOC(F)(F)F, CC#CNC(=S)[N]OC(F)(F)F + [H], 3.674
- H: NC(=S)NOC(F)(F)F, NC(=S)[N]OC(F)(F)F + [H], 3.700
- cyanomethyl: N#CCNC(=S)NOC(F)(F)F, N#CCNC(=S)[N]OC(F)(F)F + [H], 3.749
- methyl: CNC(=S)NOC(F)(F)F, CNC(=S)[N]OC(F)(F)F + [H], 3.770
- acetyl: CC(=O)NC(=S)NOC(F)(F)F, CC(=O)NC(=S)[N]OC(F)(F)F + [H], 3.778
- isopropyl: CC(C)NC(=S)NOC(F)(F)F, CC(C)NC(=S)[N]OC(F)(F)F + [H], 3.779
- aminomethyl: NCNC(=S)NOC(F)(F)F, NCNC(=S)[N]OC(F)(F)F + [H], 3.782
- methoxycarbonyl: COC(=O)NC(=S)NOC(F)(F)F, COC(=O)NC(=S)[N]OC(F)(F)F + [H], 3.789

- cyclopropyl: CCC(NC(=O)c1ccccc1)C1CC1, CCC([NH])C1CC1 + O=[C]c1ccccc1, 4.188
- isopropyl: CCC(NC(=O)c1ccccc1)C(C)C, CCC([NH])C(C)C + O=[C]c1ccccc1, 4.198
- carbamoyl: CCC(NC(=O)c1ccccc1)C(N)=O, CCC([NH])C(N)=O + O=[C]c1ccccc1, 4.206
- amino: CCC(N)NC(=O)c1ccccc1, CCC([NH])N + O=[C]c1ccccc1, 4.213
- ethynyl: C#CC(CC)NC(=O)c1ccccc1, C#CC([NH])CC + O=[C]c1ccccc1, 4.213
- dimethylamino: CCC(NC(=O)c1ccccc1)N(C)C, CCC([NH])N(C)C + O=[C]c1ccccc1, 4.216
- aminomethyl: CCC(CN)NC(=O)c1ccccc1, CCC([NH])CN + O=[C]c1ccccc1, 4.217
- methylsulfonyl: CCC(NC(=O)c1ccccc1)S(C)(=O)=O, CCC([NH])S(C)(=O)=O + O=[C]c1ccccc1, 4.243

- 2-hydroxyethyl: O=CCC(CF)CCCO, O=C[CH]C(CF)CCCO + [H], 3.970
- H: CC(CF)CC=O, CC([CH]C=O)CF + [H], 3.975
- trifluoromethyl: O=CCC(CF)CC(F)(F)F, O=C[CH]C(CF)CC(F)(F)F + [H], 3.977
- chloromethyl: O=CCC(CF)CCCl, O=C[CH]C(CF)CCCl + [H], 3.988
- phenoxy: O=CCC(CF)COc1ccccc1, O=C[CH]C(CF)COc1ccccc1 + [H], 3.994
- difluoromethyl: O=CCC(CF)CC(F)F, O=C[CH]C(CF)CC(F)F + [H], 3.998